Calculated proton affinities (gas phase, 298.15 K, ±0.5 kcal/mol)

**C#CN1CC(C(C)C)CC1=O**

ion formed: atom | proton affinity (kcal/mol)
C#CN1CC(C(C)C)CC1=[OH+]: O | 211.9

**CCOC(C)c1nnnn1CN**

CCOC(C)c1[nH+]nnn1CN: N | 218.9
CCOC(C)c1n[nH+]nn1CN: N | 216.7
CCOC(C)c1nnnn1C[NH3+]: N | 211.4
CCOC(C)c1nn[nH+]n1CN: N | 207.4

**CCCOC(=O)c1cccc(N(C)C)c1**

CCCOC(=O)c1cccc([NH+](C)C)c1: N | 224.5
CCCOC(=[OH+])c1cccc(N(C)C)c1: O | 211.8
CCC[OH+]C(=O)c1cccc(N(C)C)c1: O | 192.6

**CC(=O)c1nc(N)co1**

CC(=O)c1[nH+]c(N)co1: N | 212.9
CC(=[OH+])c1nc(N)co1: O | 207.5

**CS(=O)(=O)C1CCCCC1CO**

CS(=O)(=[OH+])C1CCCCC1CO: O | 211.6

**C#CCNC(=O)c1cccc(OC(C)=O)c1**

C#CCNC(=[OH+])c1cccc(OC(C)=O)c1: O | 217.0
C#CCNC(=O)c1cccc(OC(C)=[OH+])c1: O | 199.9

**CC(C)(C)c1cncc(Cl)c1**

CC(C)(C)c1c[nH+]cc(Cl)c1: N | 222.9